**Reaction enthalpies from bond strengths, calculated (isolated molecules, 298.15 K, bond dissociation enthalpies in kJ/mol, machine-learned potential, ±2 kJ/mol)**

C=C(O)CC(=O)OC + C (methane) -> C=C(O)CC(=O)OCC + [H][H] (hydrogen); broken C-H in C=C(O)CC(=O)OC 419.2, C-H in C (methane) 438.0; formed C-C in C=C(O)CC(=O)OCC 381.6, H-H in [H][H] (hydrogen) 435.4; ΔH 857.2 - 817.0 = 40.2 kJ/mol